Calculated positions (Å), relaxed molecules. Atoms in the order of the SMILES, hydrogens last

C[C@@H](O)CC(=O)Cc1ccc([N+](=O)[O-])cc1

29
C[C@@H](O)CC(=O)Cc1ccc([N+](=O)[O-])cc1
C 1.283 3.401 1.734
C -0.024 2.692 1.465
O -1.054 3.663 1.550
C -0.027 2.028 0.096
C -1.303 1.285 -0.209
O -2.282 1.347 0.505
C -1.303 0.401 -1.444
C -0.630 -0.911 -1.122
C -1.194 -1.759 -0.166
C -0.585 -2.961 0.162
C 0.597 -3.300 -0.479
N 1.247 -4.573 -0.141
O 2.283 -4.852 -0.726
O 0.713 -5.273 0.706
C 1.184 -2.483 -1.430
C 0.561 -1.282 -1.744
H 2.116 2.700 1.719
H 1.247 3.883 2.709
H 1.455 4.168 0.980
H -0.184 1.919 2.224
H -1.883 3.184 1.460
H 0.807 1.328 -0.004
H 0.107 2.789 -0.680
H -2.338 0.237 -1.735
H -0.773 0.898 -2.257
H -2.115 -1.472 0.324
H -1.007 -3.631 0.895
H 2.103 -2.790 -1.905
H 1.003 -0.631 -2.487

C2 [C@@H]: H20, O3, C4 clockwise seen from C1

C=CC(=O)CCC(=O)NC(C)=O

23
C=CC(=O)CCC(=O)NC(C)=O
C 2.724 2.135 -1.739
C 2.254 2.147 -0.489
C 1.631 0.983 0.178
O 1.230 1.095 1.324
C 1.527 -0.329 -0.571
C 0.861 -1.442 0.236
C -0.653 -1.371 0.168
O -1.285 -2.036 -0.624
N -1.214 -0.479 1.056
C -2.562 -0.145 1.247
C -3.600 -0.880 0.455
O -2.825 0.718 2.051
H 2.677 1.253 -2.362
H 3.169 3.019 -2.171
H 2.304 3.036 0.125
H 0.999 -0.167 -1.512
H 2.541 -0.628 -0.842
H 1.131 -2.405 -0.187
H 1.203 -1.396 1.270
H -0.573 0.073 1.612
H -4.570 -0.509 0.764
H -3.447 -0.725 -0.610
H -3.522 -1.951 0.623